**Molecules in contact, computed (isolated molecules, best geometry found, against the relaxed molecules far apart, machine-learned potential, ±0.004 eV)**

pair: interaction energy (eV); closest contact
NC(=S)NO with N-methylacetamide (CNC(C)=O): -0.527; H···O 1.76 Å